**Enthalpies of isomers (calculated, isolated molecules, 298.15 K)**

**C8H14N2O2 (±0.5 kcal/mol)**

isomer: enthalpy above the lowest of these (kcal/mol)
CC(=O)C1CCN(C(N)=O)CC1: 5.5
CC(=O)N1CCC(C(N)=O)CC1: 0.0
C=C[C@H]1CN(NC(C)=O)CCO1: 61.2

**C7H6BrN (±0.19 kcal/mol)**

N#C/C=C/C=C/C=C/Br: 0.4
N#C/C=C/C=C\C=C\Br: 2.1
N#C/C=C/C=C/C=C\Br: 0.0
N#C/C=C/C=C\C=C/Br: 1.7

**C12H16ClN3OSi (±0.3 kcal/mol)**

C/C(=N/O)c1cccc2nn([Si](C)(C)C)c(Cl)c12: 0.6
C/C(=N\O)c1cccc2nn([Si](C)(C)C)c(Cl)c12: 0.0